Bonds broken and formed, computed (isolated molecules, 298.15 K, bond dissociation enthalpies in kcal/mol, ±0.6 kcal/mol)

O=C(OCC1CC1)c1cccc(F)c1 + hydrogen sulfide (S) -> O=C(OCC1CC1)c1cccc(S)c1 + hydrogen fluoride (F)
Broken: C-F in O=C(OCC1CC1)c1cccc(F)c1 126.4, S-H in hydrogen sulfide (S) 90.9
Formed: C-S in O=C(OCC1CC1)c1cccc(S)c1 87.8, F-H in hydrogen fluoride (F) 136.3
ΔH = 217.3 - 224.1 = -6.8 kcal/mol

O=C(OCC1CC1)c1cccc(O)c1 + chlorine (ClCl) -> O=C(OCC1CC1)c1cc(O)cc(Cl)c1 + hydrogen chloride (Cl)
Broken: C-H in O=C(OCC1CC1)c1cccc(O)c1 112.9, Cl-Cl in chlorine (ClCl) 57.8
Formed: C-Cl in O=C(OCC1CC1)c1cc(O)cc(Cl)c1 96.6, H-Cl in hydrogen chloride (Cl) 103.0
ΔH = 170.7 - 199.6 = -28.9 kcal/mol